**Computed enthalpies of homolysis (gas phase, 298.15 K, ±0.03 eV)**

CN(C)c1ccc2ccc([N+](=O)[O-])cc2n1

bond	radicals formed	enthalpy of homolysis (eV)
C-N	CN(C)c1ccc2cc[c]cc2n1 + O=[N+][O-]	3.197
C-N	methyl radical ([CH3]) + C[N]c1ccc2ccc([N+](=O)[O-])cc2n1	3.298
C-H	[CH2]N(C)c1ccc2ccc([N+](=O)[O-])cc2n1 + hydrogen atom ([H])	3.931
C-N	C[N]C + O=[N+]([O-])c1ccc2cc[c]nc2c1	4.238
C-H	CN(C)c1[c]cc2ccc([N+](=O)[O-])cc2n1 + hydrogen atom ([H])	4.799
C-H	CN(C)c1c[c]c2ccc([N+](=O)[O-])cc2n1 + hydrogen atom ([H])	4.884
C-H	CN(C)c1ccc2[c]cc([N+](=O)[O-])cc2n1 + hydrogen atom ([H])	4.907
C-H	CN(C)c1ccc2c[c]c([N+](=O)[O-])cc2n1 + hydrogen atom ([H])	5.029
C-H	CN(C)c1ccc2ccc([N+](=O)[O-])[c]c2n1 + hydrogen atom ([H])	5.090

CN(C)c1ccc2ccc([N+](=O)[O-])nc2c1

bond	radicals formed	enthalpy of homolysis (eV)
C-N	CN(C)c1ccc2cc[c]nc2c1 + O=[N+][O-]	2.872
C-N	methyl radical ([CH3]) + C[N]c1ccc2ccc([N+](=O)[O-])nc2c1	3.090
C-H	[CH2]N(C)c1ccc2ccc([N+](=O)[O-])nc2c1 + hydrogen atom ([H])	3.916
C-N	C[N]C + O=[N+]([O-])c1ccc2cc[c]cc2n1	4.207
C-H	CN(C)c1[c]cc2ccc([N+](=O)[O-])nc2c1 + hydrogen atom ([H])	4.820
C-H	CN(C)c1c[c]c2ccc([N+](=O)[O-])nc2c1 + hydrogen atom ([H])	4.900
C-H	CN(C)c1ccc2[c]cc([N+](=O)[O-])nc2c1 + hydrogen atom ([H])	4.903
C-H	CN(C)c1[c]c2nc([N+](=O)[O-])ccc2cc1 + hydrogen atom ([H])	4.973
C-H	CN(C)c1ccc2c[c]c([N+](=O)[O-])nc2c1 + hydrogen atom ([H])	5.008

CN(C)c1ccc2cccnc2c1

bond	radicals formed	enthalpy of homolysis (eV)
C-N	methyl radical ([CH3]) + C[N]c1ccc2cccnc2c1	3.023
C-H	[CH2]N(C)c1ccc2cccnc2c1 + hydrogen atom ([H])	3.901
C-N	C[N]C + [c]1ccc2cccnc2c1	4.139
C-H	CN(C)c1ccc2cc[c]nc2c1 + hydrogen atom ([H])	4.582
C-H	CN(C)c1[c]cc2cccnc2c1 + hydrogen atom ([H])	4.811
C-H	CN(C)c1ccc2[c]ccnc2c1 + hydrogen atom ([H])	4.860
C-H	CN(C)c1c[c]c2cccnc2c1 + hydrogen atom ([H])	4.879
C-H	CN(C)c1ccc2c[c]cnc2c1 + hydrogen atom ([H])	4.921
C-H	CN(C)c1[c]c2ncccc2cc1 + hydrogen atom ([H])	4.946